## Bond lengths and angles of CO/C(CC(C)(C)C)=N\COC(C)=O, calculated (isolated molecules, atoms numbered as in the SMILES, hydrogens last)

bond     length (Å)
C1-O2    1.422
O2-C3    1.366
C3-C4    1.502
C4-C5    1.547
C5-C6    1.527
C5-C7    1.527
C5-C8    1.527
C3=N9    1.267
N9-C10   1.435
C10-O11  1.429
O11-C12  1.347
C12-C13  1.499
C12=O14  1.204

angle        value (degrees)
C1-O2-C3     120.1
O2-C3-C4     120.9
O2-C3-N9     119.0
C4-C3-N9     120.0
C3-C4-C5     114.3
C4-C5-C6     111.2
C4-C5-C7     110.8
C4-C5-C8     107.1
C6-C5-C7     109.3
C6-C5-C8     109.3
C7-C5-C8     109.2
C3-N9-C10    117.5
N9-C10-O11   108.8
C10-O11-C12  114.6